# Acidities (computed, gas phase, 298.15 K, ±0.5 kcal/mol)

## O=C(O)c1nn[nH]n1

ion formed: atom | deprotonation enthalpy (kcal/mol)
O=C(O)c1nn[n-]n1: N | 313.9
O=C([O-])c1nn[nH]n1: O | 334.2

## O=C(O)c1nnc(O)s1

O=C(O)c1nnc([O-])s1: O | 310.6
O=C([O-])c1nnc(O)s1: O | 329.7

## O=C(O)c1nnc[nH]1

O=C(O)c1nnc[n-]1: N | 323.4
O=C([O-])c1nnc[nH]1: O | 330.7